**Conformers (computed, isolated molecules, atoms numbered as in the SMILES, hydrogens last, machine-learned potential, ±0.4 kJ/mol)**

NC(=O)[C@@H]1C[C@H](N)[C@H]1OCO:

| conformer | shape | ΔE (kJ/mol) |
| --- | --- | --- |
| 1 | H12-N1-C2-O3 -1°; N1-C2-C4-C5 -46°; C5-C6-N7-H18 179°; C6-C8-O9-C10 167°; C8-O9-C10-O11 56°; hydrogen bond O11-H···O3 1.90 Å | 0.0 |
| 2 | H12-N1-C2-O3 -177°; N1-C2-C4-C5 -30°; C5-C6-N7-H18 76°; C6-C8-O9-C10 -175°; C8-O9-C10-O11 -78°; hydrogen bond O11-H···O3 1.80 Å | 0.4 |
| 3 | H12-N1-C2-O3 4°; N1-C2-C4-C5 -38°; C5-C6-N7-H18 79°; C6-C8-O9-C10 -170°; C8-O9-C10-O11 -77°; hydrogen bond O11-H···O3 1.82 Å | 2.7 |
| 4 | H12-N1-C2-O3 9°; N1-C2-C4-C5 -170°; C5-C6-N7-H18 82°; C6-C8-O9-C10 179°; C8-O9-C10-O11 -83°; hydrogen bond N1-H···O11 2.01 Å | 5.8 |
| 5 | H12-N1-C2-O3 -176°; N1-C2-C4-C5 -49°; C5-C6-N7-H18 -45°; C6-C8-O9-C10 168°; C8-O9-C10-O11 56°; hydrogen bond O11-H···O3 1.91 Å | 6.9 |

NC(=O)[C@@H]1C[C@H](N)C[C@@H]2NC[C@@H](CC[C@H]3C[C@@H]4CCC[C@@H]43)SC[C@@H]21:

| conformer | shape | ΔE (kJ/mol) |
| --- | --- | --- |
| 1 | H25-N1-C2-O3 6°; N1-C2-C4-C5 127°; C5-C6-N7-H31 -55°; C11-C12-C13-C14 -59°; C12-C13-C14-C15 -56°; hydrogen bond N1-H···N10 1.94 Å | 0.0 |
| 2 | H25-N1-C2-O3 164°; N1-C2-C4-C5 128°; C5-C6-N7-H31 179°; C11-C12-C13-C14 -63°; C12-C13-C14-C15 -172°; hydrogen bond N1-H···N10 1.95 Å | 1.1 |
| 3 | H25-N1-C2-O3 169°; N1-C2-C4-C5 121°; C5-C6-N7-H31 50°; C11-C12-C13-C14 59°; C12-C13-C14-C15 166°; hydrogen bond N1-H···N10 1.94 Å | 9.8 |
| 4 | H25-N1-C2-O3 -174°; N1-C2-C4-C5 -79°; C5-C6-N7-H31 176°; C11-C12-C13-C14 -166°; C12-C13-C14-C15 -179°; hydrogen bond N10-H···O3 2.13 Å | 10.3 |
| 5 | H25-N1-C2-O3 173°; N1-C2-C4-C5 -146°; C5-C6-N7-H31 57°; C11-C12-C13-C14 -64°; C12-C13-C14-C15 -174° | 12.7 |